## Conformers of C/C=C/C1CC1 (calculated, gas phase, atoms numbered as in the SMILES, hydrogens last, ±0.004 eV)

conformer: shape; relative energy (eV)
1: C2-C3-C4-C5 -94°; 0.000
2: C2-C3-C4-C5 -35°; 0.035

16
C/C=C/C1CC1 conformer 1, 0.000 eV
C -0.913 0.885 -2.368
C -0.618 0.646 -0.922
C -0.370 -0.554 -0.396
C -0.052 -0.824 1.026
C 1.389 -0.909 1.463
C 0.524 0.235 1.916
H -0.175 1.552 -2.816
H -0.911 -0.049 -2.927
H -1.888 1.358 -2.496
H -0.612 1.515 -0.272
H -0.391 -1.421 -1.050
H -0.712 -1.534 1.510
H 1.660 -1.664 2.184
H 2.137 -0.693 0.715
H 0.723 1.204 1.485
H 0.209 0.254 2.948

16
C/C=C/C1CC1 conformer 2, 0.035 eV
C 0.632 2.313 -1.110
C 0.117 1.013 -0.580
C 0.771 0.250 0.299
C 0.299 -1.044 0.848
C -1.169 -1.272 1.115
C -0.500 -1.993 -0.012
H 1.605 2.550 -0.682
H 0.735 2.284 -2.196
H -0.051 3.132 -0.877
H -0.852 0.689 -0.950
H 1.737 0.592 0.655
H 0.977 -1.509 1.548
H -1.443 -1.838 1.992
H -1.829 -0.453 0.870
H -0.317 -3.051 0.098
H -0.708 -1.663 -1.018